Enthalpies of homolysis of CS(=O)(=O)CC#CCC(=O)O, computed (gas phase, 298.15 K, machine-learned potential, ±0.5 kcal/mol)

| bond | radicals formed | enthalpy of homolysis (kcal/mol) |
| --- | --- | --- |
| C-S | [CH3] (methyl radical) + O=C(O)CC#CC[S](=O)=O | 74.4 |
| C-S | C[S](=O)=O + [CH2]C#CCC(=O)O | 61.0 |
| C-C | [CH2]S(C)(=O)=O + [C]#CCC(=O)O | 128.3 |
| C-C | [C]#CCS(C)(=O)=O + [CH2]C(=O)O | 121.5 |
| C-C | [CH2]C#CCS(C)(=O)=O + O=[C]O | 80.7 |
| C-O | CS(=O)(=O)CC#CC[C]=O + [OH] (hydroxyl radical) | 109.8 |
| C-H | [CH2]S(=O)(=O)CC#CCC(=O)O + [H] (hydrogen atom) | 104.5 |
| C-H | CS(=O)(=O)[CH]C#CCC(=O)O + [H] (hydrogen atom) | 91.3 |
| C-H | CS(=O)(=O)CC#C[CH]C(=O)O + [H] (hydrogen atom) | 85.7 |
| O-H | CS(=O)(=O)CC#CCC([O])=O + [H] (hydrogen atom) | 110.8 |